Geometry (calculated, gas phase, Å, at the energy minimum)

45
C15H26O3S
H -5.7088 -0.6290 0.5503
H -0.9082 0.7961 2.6191
H 1.5019 1.1644 -3.9913
C -3.0390 0.4470 2.5532
H -1.6472 1.1574 1.0627
C 1.3342 0.5067 -3.1360
H -1.2259 -2.9433 2.2770
O -2.7430 -1.9128 3.1129
H -4.1888 1.2065 0.8486
H -4.0903 -0.7331 4.0329
O 0.3694 -2.3701 0.4931
C -4.9626 -0.6672 1.3311
C 2.3508 0.8704 -2.0810
C -3.0881 -0.6392 3.6183
C 0.1572 -1.0253 0.8990
H 1.2198 -2.4134 0.0437
C -1.4272 -1.9247 2.5922
H 0.8410 -0.7769 1.7234
C 4.6548 1.3378 -1.8351
C 5.9348 1.2913 -2.6305
C -0.0954 0.6525 -2.6307
H 4.3812 2.3688 -1.5863
C -1.2697 -0.9534 1.4260
H -0.3115 -1.3218 -1.7874
H 1.5272 -0.5173 -3.4598
H -0.7142 -1.6553 3.3863
H -3.1659 1.4067 3.0649
H -1.4697 -0.1429 -1.1894
C -1.6512 0.4485 1.8933
O 3.6265 0.7616 -2.6317
C 0.4446 -0.0464 -0.2468
H -0.7856 0.4609 -3.4526
H -0.2636 1.6884 -2.3188
H -1.9516 -1.2771 0.6368
H 5.8324 1.8594 -3.5527
H -2.4000 -0.3710 4.4313
H 0.3022 0.9714 0.1234
H 2.1779 1.8933 -1.7211
C -4.1198 0.3490 1.5123
H 4.7551 0.7826 -0.8993
H 6.1842 0.2629 -2.8835
H 6.7524 1.7138 -2.0488
S 2.2225 -0.2362 -0.6170
C -0.4236 -0.2830 -1.4732
H -4.9195 -1.5582 1.9411

Structure: C=C[C@H]1COC[C@H]([C@@H](O)[C@@H]2CCC[C@H](OCC)S2)C1